**Computed conformers (gas phase, atoms numbered as in the SMILES, hydrogens last, ±0.4 kJ/mol)**

CNC[C@@]12CCO[C@@](N)(NO)[C@]1(C(F)(F)F)OC[C@H]2NO

{"conformer": "1", "shape": "C1-N2-C3-C4 -173°; N2-C3-C4-C5 46°; O7-C8-N9-H32 -172°; O7-C8-N10-O11 58°; C8-N10-O11-H35 127°; hydrogen bond N2-H···O21 2.08 Å", "relative_energy_kj_per_mol": 0.00}
{"conformer": "2", "shape": "C1-N2-C3-C4 168°; N2-C3-C4-C5 56°; O7-C8-N9-H32 -165°; O7-C8-N10-O11 -68°; C8-N10-O11-H35 -128°; hydrogen bond N9-H···O11 2.17 Å; hydrogen bond N20-H···N2 2.22 Å", "relative_energy_kj_per_mol": 9.54}
{"conformer": "3", "shape": "C1-N2-C3-C4 -157°; N2-C3-C4-C5 167°; O7-C8-N9-H32 -161°; O7-C8-N10-O11 -154°; C8-N10-O11-H35 -114°; hydrogen bond N20-H···N2 2.06 Å", "relative_energy_kj_per_mol": 10.16}
{"conformer": "4", "shape": "C1-N2-C3-C4 177°; N2-C3-C4-C5 150°; O7-C8-N9-H32 -154°; O7-C8-N10-O11 -60°; C8-N10-O11-H35 -37°; C3 on C4 axial; C19 on C4 equatorial; N9 on C8 equatorial; N10 on C8 axial; C13 on C12 equatorial; O17 on C12 axial; hydrogen bond O11-H···N9 2.08 Å; hydrogen bond N20-H···N2 2.11 Å", "relative_energy_kj_per_mol": 14.35}
{"conformer": "5", "shape": "C1-N2-C3-C4 168°; N2-C3-C4-C5 168°; O7-C8-N9-H32 -167°; O7-C8-N10-O11 -71°; C8-N10-O11-H35 100°", "relative_energy_kj_per_mol": 16.56}

CCOCCOC(=O)[C@@]1(C)N[C@@H](C(N)=O)S[C@@H](Cl)[C@H]1C(C)C

{"conformer": "1", "shape": "C1-C2-O3-C4 -177°; C2-O3-C4-C5 87°; O3-C4-C5-O6 -178°; C4-C5-O6-C7 84°; C5-O6-C7-O8 -1°; C7 on C9 equatorial; C10 on C9 axial; C13 on C12 equatorial; Cl18 on C17 equatorial; C20 on C19 axial", "relative_energy_kj_per_mol": 0.00}
{"conformer": "2", "shape": "C1-C2-O3-C4 -71°; C2-O3-C4-C5 -173°; O3-C4-C5-O6 177°; C4-C5-O6-C7 84°; C5-O6-C7-O8 0°", "relative_energy_kj_per_mol": 0.82}
{"conformer": "3", "shape": "C1-C2-O3-C4 180°; C2-O3-C4-C5 177°; O3-C4-C5-O6 174°; C4-C5-O6-C7 83°; C5-O6-C7-O8 -2°; C7 on C9 equatorial; C10 on C9 axial; C13 on C12 equatorial; Cl18 on C17 equatorial; C20 on C19 axial", "relative_energy_kj_per_mol": 1.44}
{"conformer": "4", "shape": "C1-C2-O3-C4 -169°; C2-O3-C4-C5 -80°; O3-C4-C5-O6 74°; C4-C5-O6-C7 101°; C5-O6-C7-O8 3°; C7 on C9 equatorial; C10 on C9 axial; C13 on C12 equatorial; Cl18 on C17 equatorial; C20 on C19 axial", "relative_energy_kj_per_mol": 2.40}
{"conformer": "5", "shape": "C1-C2-O3-C4 176°; C2-O3-C4-C5 172°; O3-C4-C5-O6 -70°; C4-C5-O6-C7 108°; C5-O6-C7-O8 8°; C7 on C9 equatorial; C10 on C9 axial; C13 on C12 equatorial; Cl18 on C17 equatorial; C20 on C19 axial", "relative_energy_kj_per_mol": 5.97}

CCOCCOC(=O)[C@@]1(C)N[C@H](C(N)=O)S[C@@H](Cl)[C@@H]1C(C)C

{"conformer": "1", "shape": "C1-C2-O3-C4 178°; C2-O3-C4-C5 179°; O3-C4-C5-O6 67°; C4-C5-O6-C7 -178°; C5-O6-C7-O8 -8°; C7 on C9 axial; C10 on C9 equatorial; C13 on C12 equatorial; Cl18 on C17 axial; C20 on C19 axial", "relative_energy_kj_per_mol": 0.00}
{"conformer": "2", "shape": "C1-C2-O3-C4 84°; C2-O3-C4-C5 83°; O3-C4-C5-O6 61°; C4-C5-O6-C7 81°; C5-O6-C7-O8 -2°; C7 on C9 axial; C10 on C9 equatorial; C13 on C12 equatorial; Cl18 on C17 axial; C20 on C19 axial", "relative_energy_kj_per_mol": 5.59}
{"conformer": "3", "shape": "C1-C2-O3-C4 179°; C2-O3-C4-C5 85°; O3-C4-C5-O6 -179°; C4-C5-O6-C7 85°; C5-O6-C7-O8 -5°; C7 on C9 axial; C10 on C9 equatorial; C13 on C12 equatorial; Cl18 on C17 axial; C20 on C19 axial", "relative_energy_kj_per_mol": 10.79}
{"conformer": "4", "shape": "C1-C2-O3-C4 83°; C2-O3-C4-C5 92°; O3-C4-C5-O6 -173°; C4-C5-O6-C7 -83°; C5-O6-C7-O8 -1°; C7 on C9 axial; C10 on C9 equatorial; C13 on C12 equatorial; Cl18 on C17 axial; C20 on C19 axial", "relative_energy_kj_per_mol": 12.84}
{"conformer": "5", "shape": "C1-C2-O3-C4 -83°; C2-O3-C4-C5 -86°; O3-C4-C5-O6 -67°; C4-C5-O6-C7 -81°; C5-O6-C7-O8 -1°; C7 on C9 axial; C10 on C9 equatorial; C13 on C12 equatorial; Cl18 on C17 axial; C20 on C19 axial", "relative_energy_kj_per_mol": 17.08}